Computed acidities (gas phase, 298.15 K, ±1.9 kJ/mol)

CS(=O)(=O)CC=CF:

ion formed	atom	deprotonation enthalpy (kJ/mol)
CS(=O)(=O)[CH-]C=CF	C	1474
[CH2-]S(=O)(=O)CC=CF	C	1520

CS(=O)(=O)CC=CN:

ion formed	atom	deprotonation enthalpy (kJ/mol)
CS(=O)(=O)CC=C[NH-]	N	1490
CS(=O)(=O)[CH-]C=CN	C	1526
[CH2-]S(=O)(=O)CC=CN	C	1530

CS(=O)(=O)CC=CO:

ion formed	atom	deprotonation enthalpy (kJ/mol)
CS(=O)(=O)CC=C[O-]	O	1415
CS(=O)(=O)[CH-]C=CO	C	1487
[CH2-]S(=O)(=O)CC=CO	C	1503

CS(=O)(=O)CC=CS:

ion formed	atom	deprotonation enthalpy (kJ/mol)
CS(=O)(=O)CC=C[S-]	S	1366
CS(=O)(=O)[CH-]C=CS	C	1453
[CH2-]S(=O)(=O)CC=CS	C	1506